# Conformers, computed (isolated molecules, atoms numbered as in the SMILES, hydrogens last, ±0.1 kcal/mol)

## COc1sncc1C(C)=O

conformer: shape | relative energy (kcal/mol)
1: C1-O2-C3-S4 0°; C6-C7-C8-C9 -180° | 0.00
2: C1-O2-C3-S4 0°; C6-C7-C8-C9 1° | 1.94
3: C1-O2-C3-S4 -141°; C6-C7-C8-C9 17° | 3.48

## C[P@@](C#C[C@@]12CCN[C@@H]1O[C@H]([N+](=O)[O-])CC2)C/C=N/O

1: O10-C11-N12-O13 -169°; C1-P2-C17-C18 -51°; P2-C17-C18-N19 -94°; C18-N19-O20-H38 -165°; hydrogen bond O20-H···O10 2.00 Å | 0.00
2: O10-C11-N12-O13 -169°; C1-P2-C17-C18 -166°; P2-C17-C18-N19 99°; C18-N19-O20-H38 165°; hydrogen bond O20-H···O10 2.08 Å | 0.33
3: O10-C11-N12-O13 -141°; C1-P2-C17-C18 -54°; P2-C17-C18-N19 107°; C18-N19-O20-H38 -179°; C4 on C5 axial; C6 on C5 equatorial; N8 on C9 axial; N12 on C11 axial | 1.74
4: O10-C11-N12-O13 14°; C1-P2-C17-C18 -54°; P2-C17-C18-N19 107°; C18-N19-O20-H38 -178° | 1.74
5: O10-C11-N12-O13 -170°; C1-P2-C17-C18 -55°; P2-C17-C18-N19 108°; C18-N19-O20-H38 -178° | 1.80